**Geometry, computed (isolated molecules, Å, at the energy minimum)**

29
C8H10N6O4S
C 2.970 0.467 -0.350
H 1.167 1.972 -1.929
C -2.288 -0.271 0.505
O -3.008 0.546 2.825
N 3.303 -0.509 -2.310
H -3.456 -1.506 -0.823
N -3.002 -1.924 2.475
H -0.938 1.024 1.542
O 0.260 0.224 -2.590
N -0.295 0.688 -0.400
N 2.465 1.311 0.603
O 4.201 -0.938 -1.390
C -1.690 -0.732 -1.756
H -3.826 -2.503 2.546
S -3.377 -0.445 1.868
C -2.564 -0.906 -0.714
H 1.462 1.408 0.516
H 1.742 1.246 -3.450
N 2.867 1.098 1.944
N 3.990 -0.327 -0.162
C 1.426 1.043 -2.432
H -1.838 -1.187 -2.723
C -0.562 0.080 -1.541
O -4.701 -0.553 1.348
H -2.487 -1.859 3.341
C -1.160 0.513 0.615
C 2.528 0.346 -1.706
H 3.747 1.582 2.074
H 3.064 0.110 2.076

Structure: NNc1nonc1COc1ccc(S(N)(=O)=O)cn1